# Bond dissociation enthalpy by substituent, calculated (isolated molecules, 298.15 K, ±2 kJ/mol)

substituent	molecule	product	bond dissociation enthalpy (kJ/mol)
fluoro	CN(C)c1cccc(C(=O)CF)c1	CN(C)c1cccc([C]=O)c1 + [CH2]F	341.8
ethyl	CCCC(=O)c1cccc(N(C)C)c1	[CH2]CC + CN(C)c1cccc([C]=O)c1	352.3
nitro	CN(C)c1cccc(C(=O)C[N+](=O)[O-])c1	CN(C)c1cccc([C]=O)c1 + [CH2][N+](=O)[O-]	337.6
methyl	CCC(=O)c1cccc(N(C)C)c1	[CH2]C + CN(C)c1cccc([C]=O)c1	351.4
methoxy	COCC(=O)c1cccc(N(C)C)c1	[CH2]OC + CN(C)c1cccc([C]=O)c1	326.8
formyl	CN(C)c1cccc(C(=O)CC=O)c1	CN(C)c1cccc([C]=O)c1 + [CH2]C=O	317.5
acetyl	CC(=O)CC(=O)c1cccc(N(C)C)c1	[CH2]C(C)=O + CN(C)c1cccc([C]=O)c1	327.2
dimethylamino	CN(C)CC(=O)c1cccc(N(C)C)c1	[CH2]N(C)C + CN(C)c1cccc([C]=O)c1	310.9
carbamoyl	CN(C)c1cccc(C(=O)CC(N)=O)c1	CN(C)c1cccc([C]=O)c1 + [CH2]C(N)=O	342.8
amino	CN(C)c1cccc(C(=O)CN)c1	CN(C)c1cccc([C]=O)c1 + [CH2]N	324.1
hydroxymethyl	CN(C)c1cccc(C(=O)CCO)c1	CN(C)c1cccc([C]=O)c1 + [CH2]CO	363.7
carboxy	CN(C)c1cccc(C(=O)CC(=O)O)c1	CN(C)c1cccc([C]=O)c1 + [CH2]C(=O)O	331.8
cyano	CN(C)c1cccc(C(=O)CC#N)c1	CN(C)c1cccc([C]=O)c1 + [CH2]C#N	313.1
methylthio	CSCC(=O)c1cccc(N(C)C)c1	[CH2]SC + CN(C)c1cccc([C]=O)c1	319.5
vinyl	C=CCC(=O)c1cccc(N(C)C)c1	[CH2]C=C + CN(C)c1cccc([C]=O)c1	288.5
ethynyl	C#CCC(=O)c1cccc(N(C)C)c1	C#C[CH2] + CN(C)c1cccc([C]=O)c1	298.4
isopropyl	CC(C)CC(=O)c1cccc(N(C)C)c1	[CH2]C(C)C + CN(C)c1cccc([C]=O)c1	353.0
mercapto	CN(C)c1cccc(C(=O)CS)c1	CN(C)c1cccc([C]=O)c1 + [CH2]S	322.6
methylsulfonyl	CN(C)c1cccc(C(=O)CS(C)(=O)=O)c1	CN(C)c1cccc([C]=O)c1 + [CH2]S(C)(=O)=O	359.8
phenyl	CN(C)c1cccc(C(=O)Cc2ccccc2)c1	CN(C)c1cccc([C]=O)c1 + [CH2]c1ccccc1	300.1

substituent	molecule	product	bond dissociation enthalpy (kJ/mol)
acetamido	C#CC1CN(NC(C)=O)CCO1	C#CC1[CH]N(NC(C)=O)CCO1 + [H]	397.2
acetyl	C#CC1CN(C(C)=O)CCO1	C#CC1[CH]N(C(C)=O)CCO1 + [H]	391.0
dimethylamino	C#CC1CN(N(C)C)CCO1	C#CC1[CH]N(N(C)C)CCO1 + [H]	388.5
methoxy	C#CC1CN(OC)CCO1	C#CC1[CH]N(OC)CCO1 + [H]	403.9
cyano	C#CC1CN(C#N)CCO1	C#CC1[CH]N(C#N)CCO1 + [H]	405.5
carbamoyl	C#CC1CN(C(N)=O)CCO1	C#CC1[CH]N(C(N)=O)CCO1 + [H]	392.0
methylthio	C#CC1CN(SC)CCO1	C#CC1[CH]N(SC)CCO1 + [H]	396.4
ethynyl	C#CC1CN(C#C)CCO1	C#CC1[CH]N(C#C)CCO1 + [H]	399.5
tert-butyl	C#CC1CN(C(C)(C)C)CCO1	C#CC1[CH]N(C(C)(C)C)CCO1 + [H]	387.0
amino	C#CC1CN(N)CCO1	C#CC1[CH]N(N)CCO1 + [H]	394.6
cyclopropyl	C#CC1CN(C2CC2)CCO1	C#CC1[CH]N(C2CC2)CCO1 + [H]	392.6
ethyl	C#CC1CN(CC)CCO1	C#CC1[CH]N(CC)CCO1 + [H]	392.7
nitro	C#CC1CN([N+](=O)[O-])CCO1	C#CC1[CH]N([N+](=O)[O-])CCO1 + [H]	397.2
aminomethyl	C#CC1CN(CN)CCO1	C#CC1[CH]N(CN)CCO1 + [H]	389.6
methyl	C#CC1CN(C)CCO1	C#CC1[CH]N(C)CCO1 + [H]	391.3
hydroxy	C#CC1CN(O)CCO1	C#CC1[CH]N(O)CCO1 + [H]	407.0
carboxy	C#CC1CN(C(=O)O)CCO1	C#CC1[CH]N(C(=O)O)CCO1 + [H]	399.7
mercapto	C#CC1CN(S)CCO1	C#CC1[CH]N(S)CCO1 + [H]	398.3
vinyl	C#CC1CN(C=C)CCO1	C#CC1[CH]N(C=C)CCO1 + [H]	389.6
formyl	C#CC1CN(C=O)CCO1	C#CC1[CH]N(C=O)CCO1 + [H]	397.8